Geometry (computed, gas phase, Å, at the energy minimum):

**C=C[C@@H]1SCC[C@]2(OC(F)(F)F)N[C@@H](C#N)CCC[C@H]12, C13H17F3N2OS**

37
C=C[C@@H]1SCC[C@]2(OC(F)(F)F)N[C@@H](C#N)CCC[C@H]12
H -1.816 -2.298 -0.081
S 1.198 -1.702 2.025
C -0.983 -0.359 0.035
H -1.671 0.928 -1.398
H 1.608 -0.722 -0.826
C 3.010 0.601 2.854
F -1.774 1.763 2.176
C 1.166 1.169 -1.819
H -0.165 -1.429 -2.162
H 2.124 1.491 -2.226
H -1.161 -1.992 2.334
C 1.406 0.320 -0.567
H -0.102 1.243 -3.565
C 0.738 0.044 1.890
C 1.829 0.960 2.357
C -0.440 -2.318 1.586
H 2.311 0.675 -0.075
C 0.386 0.488 -2.947
N -1.462 -0.056 -1.305
N -2.248 -1.120 -4.452
H -0.109 0.179 2.564
C -0.849 -1.874 0.191
H 3.721 1.346 3.179
C -0.668 -0.507 -2.440
H 1.063 -0.060 -3.605
H -0.380 -3.404 1.623
H 3.296 -0.437 2.958
H 1.585 2.016 2.276
O -2.097 -0.072 0.939
F -2.501 2.005 0.177
C -2.509 1.165 1.225
F -3.748 1.091 1.680
H 0.648 2.083 -1.520
C -1.570 -0.862 -3.552
H -0.007 1.478 0.509
H -0.103 -2.255 -0.502
C 0.274 0.420 0.466

Rotational constants (GHz): 0.381, 0.278, 0.219

**C=C[C@@H]1SCS[C@@H](C(F)(F)F)[C@@]1(O)C=O, C8H9F3O2S2**

24
C=C[C@@H]1SCS[C@@H](C(F)(F)F)[C@@]1(O)C=O
O -1.734 2.591 -0.908
H -2.444 1.033 0.161
C 1.868 0.415 0.768
C -1.628 1.502 -0.396
F -1.988 -0.103 -2.549
H 0.493 2.008 1.035
H 3.566 -0.523 1.559
C -0.645 -1.404 1.777
H 0.335 -1.871 1.702
H 0.012 2.210 -1.692
H -1.220 -1.913 2.548
F -0.005 -0.659 -3.193
H 0.546 -1.190 -0.829
C 2.540 -0.229 1.720
C -0.290 0.762 -0.487
C -0.948 -0.910 -2.294
C 0.453 0.927 0.872
F -1.363 -2.163 -2.505
H 2.091 -0.459 2.677
C -0.442 -0.726 -0.864
H 2.351 0.645 -0.174
S -1.556 -1.651 0.244
O 0.493 1.399 -1.464
S -0.484 0.311 2.293

Rotational constants (GHz): 0.695, 0.422, 0.383

**C=C[C@@H]1SCS[C@@H](C(F)(F)F)[C@]1(O)C=O, C8H9F3O2S2**

24
C=C[C@@H]1SCS[C@@H](C(F)(F)F)[C@]1(O)C=O
H 1.468 -1.526 -2.940
F -1.877 -1.586 -0.775
S 1.832 -1.076 -0.667
C 0.796 -1.271 -2.123
C 0.806 1.923 -0.097
C -1.022 0.609 -1.176
H 1.520 1.846 -0.923
C 1.138 -0.885 2.950
H -0.124 -1.291 0.730
O -1.047 1.122 1.155
H 1.724 -0.683 3.835
H 2.174 0.487 1.754
F -2.904 -0.351 -2.211
C -0.179 0.769 0.116
C -2.233 -0.321 -1.057
F -3.091 0.065 -0.122
S -0.047 0.230 -2.655
H 0.348 -1.620 3.028
H -0.677 1.927 1.548
H 0.085 -2.081 -1.988
C 1.377 -0.248 1.808
H -1.456 1.589 -1.386
C 0.603 -0.501 0.549
O 0.785 2.874 0.649

Rotational constants (GHz): 0.636, 0.444, 0.392

**C=C[C@@H]1SCS[C@H](C(F)(F)F)[C@@]1(O)C=O, C8H9F3O2S2**

24
C=C[C@@H]1SCS[C@H](C(F)(F)F)[C@@]1(O)C=O
O 0.621 -2.300 0.657
H -2.006 0.297 -2.112
C 2.140 0.157 -1.017
C 0.850 -1.206 1.103
H 3.951 -0.700 -1.656
H 1.571 -1.023 1.914
F -1.057 -1.135 2.789
S 0.038 1.541 -1.856
C -1.724 1.252 -1.668
C 0.179 0.053 0.543
H 2.417 -1.638 -2.087
F -3.070 -0.778 2.122
F -1.853 0.859 2.800
H 0.228 1.932 0.962
H -2.240 2.050 -2.197
O 0.666 1.135 1.286
H 2.608 1.011 -0.544
C 0.642 0.100 -0.940
H 0.283 -0.808 -1.430
H -1.658 -0.991 0.130
S -2.275 1.340 0.040
C -1.353 -0.093 0.670
C 2.874 -0.775 -1.621
C -1.831 -0.282 2.112

Rotational constants (GHz): 0.720, 0.446, 0.326

**C=C[C@@H]1c2c(SC)csc2C[C@@H](C[C@@H]2NC[C@H](Cl)C[C@@H]2Br)[C@H]1SC, C18H25BrClNS3**

49
C=C[C@@H]1c2c(SC)csc2C[C@@H](C[C@@H]2NC[C@H](Cl)C[C@@H]2Br)[C@H]1SC
H -3.797 -1.932 0.863
H -1.468 -1.968 1.579
H 0.336 -1.244 0.054
C 2.761 0.362 0.949
H 6.088 1.523 -1.995
H 0.601 -0.703 3.017
H -1.621 2.974 0.684
S 4.978 1.893 0.055
H 1.820 -0.700 -1.455
C 5.563 0.859 -1.310
H -0.346 1.166 -0.206
C 4.157 0.684 1.038
H 5.824 0.046 2.313
C 1.779 0.984 -0.006
H -1.124 -0.874 -1.554
H 1.999 2.049 -0.091
C -3.166 -1.007 -2.183
C 1.878 0.382 -1.384
Br -1.686 -3.186 -0.981
H 6.250 0.102 -0.942
H -2.384 0.448 -0.015
S 0.154 1.967 1.973
C -1.375 -0.918 1.292
Cl -5.097 -2.887 -1.594
C -2.061 -1.268 -1.164
C -1.522 2.576 1.693
C -4.745 -0.540 -0.280
C 2.385 -0.582 1.864
C 0.354 0.826 0.560
H -3.015 -1.606 -3.078
H -5.281 -0.702 -2.362
H 2.095 0.638 -3.465
H -4.685 0.547 -0.398
H 4.725 0.398 -1.825
C 2.036 1.105 -2.492
H -2.275 1.811 1.871
C 4.787 -0.019 2.028
H -1.654 -0.327 2.166
N -3.723 -0.938 0.670
H 2.127 2.183 -2.446
H 0.979 -2.179 2.135
H -1.672 3.387 2.402
C -4.589 -1.164 -1.661
S 3.714 -1.077 2.839
C -2.385 -0.631 0.190
C 0.992 -1.089 2.072
H -3.065 0.045 -2.475
C 0.078 -0.640 0.929
H -5.728 -0.776 0.124

Rotational constants (GHz): 0.285, 0.079, 0.076